## Bond dissociation enthalpies (computed, gas phase, 298.15 K, machine-learned potential, ±0.6 kcal/mol)

### CC(=O)Oc1ccncc1C(C)=O

bond: radicals formed; bond dissociation enthalpy (kcal/mol)
C-H: CC(=O)Oc1[c]cncc1C(C)=O + [H]; 115.4
C-H: CC(=O)Oc1c[c]ncc1C(C)=O + [H]; 108.0
C-H: CC(=O)Oc1ccn[c]c1C(C)=O + [H]; 105.9
C-H: [CH2]C(=O)Oc1ccncc1C(C)=O + [H]; 99.2
C-O: CC([O])=O + CC(=O)c1[c]ccnc1; 98.3
C-C: CC(=O)Oc1[c]cncc1 + C[C]=O; 97.4
C-H: [CH2]C(=O)c1cnccc1OC(C)=O + [H]; 96.1
C-C: [CH3] + CC(=O)c1cnccc1O[C]=O; 95.9
C-C: CC(=O)Oc1ccncc1[C]=O + [CH3]; 84.8
C-O: C[C]=O + CC(=O)c1cnccc1[O]; 82.2

### C=CCCC(Br)CCc1ccccc1

C-H: C=CCCC(Br)CCc1[c]cccc1 + [H]; 113.0
C-H: C=CCCC(Br)CCc1cc[c]cc1 + [H]; 112.9
C-H: C=CCCC(Br)CCc1c[c]ccc1 + [H]; 112.0
C-H: [CH]=CCCC(Br)CCc1ccccc1 + [H]; 111.1
C-H: C=[C]CCC(Br)CCc1ccccc1 + [H]; 107.8
C-C: [CH2]CC(Br)CCC=C + [c]1ccccc1; 104.0
C-C: [CH]=C + [CH2]CC(Br)CCc1ccccc1; 100.8
C-H: C=CCC[C](Br)CCc1ccccc1 + [H]; 98.1
C-H: C=CC[CH]C(Br)CCc1ccccc1 + [H]; 97.4
C-H: C=CCCC(Br)[CH]Cc1ccccc1 + [H]; 95.9
C-C: C=CCC[CH]Br + [CH2]Cc1ccccc1; 91.1
C-C: [CH2]CC=C + Br[CH]CCc1ccccc1; 90.3
C-H: C=CCCC(Br)C[CH]c1ccccc1 + [H]; 89.2
C-H: C=C[CH]CC(Br)CCc1ccccc1 + [H]; 86.1
C-C: [CH2]C(Br)CCC=C + [CH2]c1ccccc1; 77.1
C-C: [CH2]C=C + [CH2]C(Br)CCc1ccccc1; 73.3
C-Br: C=CCC[CH]CCc1ccccc1 + [Br]; 72.4